Enthalpies of isomers, computed (gas phase, 298.15 K, from a machine-learned potential, ±0.02 eV):

**C7H12O2S**

isomer,relative enthalpy (eV)
CS[C@@H]1CC[C@H]1CC(=O)O,0.751
CC(C)C(=C=O)C[S@@](C)=O,2.148
CS(=O)(=O)[C@@H]1C=CCCC1,1.131
O=C1[C@@H](CCO)CC[C@@H]1S,0.704
CCC=C=CCS(C)(=O)=O,2.436
CS[C@@H]1CCC[C@H]1C(=O)O,0.000
CS(=O)(=O)[C@H]1[C@@H]2CCC[C@@H]21,1.529
COCC(=O)[C@@H]1CCSC1,1.299

**C9H10FNO2**

isomer,relative enthalpy (eV)
NC(=O)[C@@H](F)COc1ccccc1,0.422
Cc1ccc([C@@H](F)C[N+](=O)[O-])cc1,3.077
O=C(O)C[C@@H](F)Cc1ccncc1,0.000
COc1ccc([C@@H](CF)N=O)cc1,3.393
CC(=O)OC[C@@H](F)c1ccncc1,0.439

**C14H21N3O5S**

isomer,relative enthalpy (eV)
C[C@@H](NC(=O)Nc1nc2c(o1)CCO2)[C@H]1CCC[C@H]1S(C)(=O)=O,0.304
C[C@@H](NC(=O)Nc1nc2c(o1)CCO2)[C@@H]1CCC[C@@H]1S(C)(=O)=O,0.288
C[C@@H](NC(=O)Nc1nc2c(o1)CCO2)[C@@H]1CCC[C@H]1S(C)(=O)=O,0.054
C[C@@H](NC(=O)Nc1nc2c(o1)CCO2)[C@H]1CCC[C@@H]1S(C)(=O)=O,0.000